**Computed reaction enthalpies from bond strengths (gas phase, 298.15 K, bond dissociation enthalpies in kcal/mol, ±0.5 kcal/mol)**

C=Cc1cnc(N(C)C)cn1 + Cl → C=CCl + CN(C)c1cnccn1
Broken: C-C in C=Cc1cnc(N(C)C)cn1 114.5, Cl-H in Cl 103.0
Formed: C-Cl in C=CCl 94.6, C-H in CN(C)c1cnccn1 109.2
ΔH = 217.5 - 203.8 = 13.7 kcal/mol

CNC(=O)OCC(C)=O + OO → CNC(=O)O + CC(=O)COO
Broken: C-O in CNC(=O)OCC(C)=O 98.7, O-O in OO 50.1
Formed: C-O in CNC(=O)O 109.2, O-O in CC(=O)COO 44.8
ΔH = 148.8 - 154.0 = -5.2 kcal/mol